One bond to hydrogen stretched or pressed, computed positions (Å) and forces (kJ/mol/Å, ±0.9). Atoms in the order of the SMILES, hydrogens last

| molecule | bond | relaxed length (Å) | length (Å) | force on H, away from its neighbour (kJ/mol/Å) | energy above the relaxed shape (kJ/mol) |
| --- | --- | --- | --- | --- | --- |
| C[S@@](=O)CC(=O)/N=C\CCl | C1–H13 | 1.087 | 1.195 | -260.4 | 15.7 |
| C=C/C=C(\Cc1ccccc1)C(=O)[N+](=O)[O-] | C10–H26 | 1.080 | 1.297 | -403.8 | 53.4 |

## C[S@@](=O)CC(=O)/N=C\CCl

C1: at (-1.321, 1.279, -1.732); force (125.8, 105.2, 169.7)
S2: at (-1.200, -0.499, -1.532); force (7.8, 11.0, 3.0)
O3: at (0.247, -0.832, -1.557); force (-2.4, -2.1, -0.5)
C4: at (-1.711, -0.588, 0.212); force (-0.3, -1.0, 1.9)
C5: at (-0.648, 0.018, 1.101); force (-2.2, 0.7, 1.4)
O6: at (-0.602, 1.204, 1.339); force (1.5, -1.7, 1.0)
N7: at (0.185, -0.925, 1.700); force (2.8, -0.6, -1.7)
C8: at (1.431, -1.011, 1.473); force (-1.6, -0.3, 1.1)
C9: at (2.226, -0.200, 0.497); force (-0.9, -1.0, 0.3)
Cl10: at (3.777, 0.236, 1.263); force (0.3, 0.4, 0.2)
H11: at (-2.369, 1.571, -1.674); force (4.2, 3.5, 6.3)
H12: at (-0.931, 1.488, -2.725); force (5.6, 3.9, 2.3)
H13: at (-0.678, 1.832, -0.890); force (-140.7, -119.0, -184.0)
H14: at (-2.650, -0.049, 0.317); force (0.2, 0.4, -0.5)
H15: at (-1.848, -1.645, 0.425); force (0.2, 0.0, 0.2)
H16: at (1.990, -1.754, 2.037); force (-0.6, 1.0, -0.6)
H17: at (1.719, 0.713, 0.214); force (0.2, -0.3, -0.3)
H18: at (2.441, -0.786, -0.391); force (0.0, 0.1, 0.3)

## C=C/C=C(\Cc1ccccc1)C(=O)[N+](=O)[O-]

C1: at (-0.388, 2.385, -3.197); force (1.1, 1.9, -3.6)
C2: at (-0.710, 1.525, -2.222); force (-0.8, -1.7, 2.6)
C3: at (-0.552, 1.866, -0.825); force (1.5, 3.5, -4.5)
C4: at (-0.829, 1.061, 0.223); force (-1.5, -2.7, 3.9)
C5: at (-1.335, -0.354, 0.144); force (-0.9, -2.2, 2.2)
C6: at (-0.228, -1.360, 0.374); force (5.4, -1.5, -4.1)
C7: at (0.763, -1.544, -0.591); force (-1.7, 3.0, -4.2)
C8: at (1.782, -2.465, -0.392); force (-2.2, 1.7, 2.5)
C9: at (1.826, -3.211, 0.783); force (6.3, -15.9, 18.3)
C10: at (0.848, -3.026, 1.753); force (12.8, -191.6, 304.4)
C11: at (-0.172, -2.103, 1.549); force (-9.7, -8.2, 25.3)
C12: at (-0.619, 1.543, 1.590); force (2.0, 2.6, 0.7)
O13: at (-0.851, 0.973, 2.611); force (-1.5, -1.5, 1.0)
N14: at (-0.042, 2.952, 1.697); force (-2.2, 3.4, -1.7)
O15: at (1.172, 3.047, 1.675); force (0.3, -0.7, 0.2)
O16: at (-0.847, 3.861, 1.810); force (1.9, -3.1, -0.3)
H17: at (-0.503, 2.124, -4.239); force (-0.4, 0.3, 1.3)
H18: at (0.001, 3.369, -2.969); force (0.0, -0.6, 0.8)
H19: at (-1.093, 0.547, -2.479); force (0.0, 0.5, -0.2)
H20: at (-0.172, 2.864, -0.636); force (-0.6, -1.2, 0.1)
H21: at (-2.106, -0.491, 0.902); force (1.0, 0.4, -1.7)
H22: at (-1.796, -0.524, -0.827); force (0.1, 0.1, 1.1)
H23: at (0.739, -0.961, -1.504); force (0.1, -0.5, 0.8)
H24: at (2.542, -2.600, -1.148); force (-1.0, -0.8, 1.9)
H25: at (2.619, -3.927, 0.941); force (-0.1, 0.9, -1.2)
H26: at (0.886, -3.712, 2.853); force (-12.0, 213.8, -342.4)
H27: at (-0.927, -1.951, 2.310); force (2.3, 0.0, -3.2)